Geometry and vibrations, calculated (isolated molecules, Å, at the energy minimum)

**CS(=O)(=O)/C=C\[C@H]1C[C@H]1CC(=O)O, C8H12O4S**

Frequencies (harmonic, cm-1): 13, 23, 32, 68, 85, 127, 176, 217, 228, 262, 268, 338, 348, 404, 433, 468, 497, 524, 568, 622, 639, 657, 719, 743, 807, 832, 858, 891, 898, 912, 974, 976, 994, 1002, 1036, 1066, 1134, 1142, 1158, 1173, 1178, 1240, 1261, 1281, 1305, 1346, 1354, 1373, 1393, 1431, 1453, 1460, 1463, 1468, 1505, 1670, 1822, 3053, 3058, 3100, 3138, 3141, 3164, 3174, 3186, 3194, 3232, 3241, 3772
Zero-point energy: 5.379 eV
Entropy at 298.15 K (vibrations below 60 cm^-1 counted as 60): 495.5 J/(mol K)
Rotational constants (GHz): 1.925, 0.258, 0.248

25
CS(=O)(=O)/C=C\[C@H]1C[C@H]1CC(=O)O C8H12O4S
C -3.1478 1.5660 2.2121
S -1.4418 1.9634 1.9803
O -1.2870 3.3692 2.2114
O -0.6712 1.0213 2.7393
C -1.2007 1.7074 0.2621
C -0.6462 0.6350 -0.3182
C -0.1454 -0.5965 0.2961
C -0.1797 -1.8692 -0.5313
C 1.1309 -1.2325 -0.2277
C 1.9417 -0.5833 -1.3117
C 2.9345 -1.5407 -1.9167
O 3.1359 -2.6704 -1.5607
O 3.6067 -0.9650 -2.9357
H -3.3042 0.5186 1.9701
H -3.3578 1.7542 3.2630
H -3.7521 2.2142 1.5839
H -1.5305 2.5520 -0.3272
H -0.5696 0.6873 -1.3999
H -0.3008 -0.6948 1.3569
H -0.5509 -1.7819 -1.5435
H -0.4450 -2.7832 -0.0241
H 1.7245 -1.7127 0.5365
H 2.5043 0.2728 -0.9331
H 1.3219 -0.2034 -2.1240
H 4.2304 -1.6278 -3.2580

**CS(=O)(=O)/C=C/[C@H]1C[C@H]1S(C)(=O)=O, C7H12O4S2**

Frequencies (harmonic, cm-1): 24, 40, 66, 90, 131, 164, 198, 209, 225, 242, 286, 305, 310, 324, 358, 363, 450, 479, 510, 525, 534, 569, 688, 758, 788, 803, 840, 854, 872, 927, 964, 975, 977, 986, 1015, 1030, 1080, 1093, 1128, 1164, 1176, 1183, 1218, 1256, 1307, 1336, 1353, 1358, 1378, 1382, 1407, 1460, 1461, 1461, 1462, 1487, 1682, 3059, 3060, 3155, 3165, 3166, 3166, 3172, 3177, 3179, 3187, 3194, 3256
Zero-point energy: 5.248 eV
Entropy at 298.15 K (vibrations below 60 cm^-1 counted as 60): 497.9 J/(mol K)
Rotational constants (GHz): 1.375, 0.309, 0.286

25
CS(=O)(=O)/C=C/[C@H]1C[C@H]1S(C)(=O)=O C7H12O4S2
C 3.7446 -1.4251 -0.4996
S 2.7698 -0.3336 0.4878
O 2.1611 -1.1055 1.5301
O 3.5772 0.8084 0.8034
C 1.5117 0.2124 -0.6033
C 0.2533 -0.1964 -0.4351
C -0.8573 0.3091 -1.2550
C -2.0391 -0.5703 -1.5660
C -2.2239 0.6014 -0.6551
S -2.6072 0.2625 1.0306
C -1.6343 1.4220 1.9349
O -2.1302 -1.0552 1.3386
O -3.9878 0.5922 1.2182
H 4.1106 -0.8862 -1.3693
H 3.1392 -2.2805 -0.7843
H 4.5772 -1.7338 0.1288
H 1.8242 0.9375 -1.3437
H 0.0315 -0.9126 0.3481
H -0.5718 1.0164 -2.0220
H -2.4751 -0.5102 -2.5503
H -2.0530 -1.5403 -1.0909
H -2.7481 1.4728 -1.0197
H -1.9117 2.4279 1.6316
H -0.5797 1.2254 1.7605
H -1.8812 1.2616 2.9819

**CS(=O)(=O)/C=C\[C@H]1C[C@@H]1S(C)(=O)=O, C7H12O4S2**

Frequencies (harmonic, cm-1): 30, 53, 60, 90, 138, 166, 205, 215, 230, 242, 288, 292, 315, 350, 358, 386, 437, 485, 513, 525, 550, 619, 694, 729, 740, 792, 820, 886, 900, 925, 968, 977, 981, 985, 994, 1005, 1088, 1091, 1105, 1146, 1175, 1178, 1224, 1258, 1289, 1351, 1360, 1363, 1371, 1379, 1430, 1458, 1462, 1463, 1471, 1485, 1671, 3057, 3058, 3139, 3152, 3164, 3165, 3173, 3175, 3192, 3207, 3211, 3253
Zero-point energy: 5.251 eV
Entropy at 298.15 K (vibrations below 60 cm^-1 counted as 60): 495.9 J/(mol K)
Rotational constants (GHz): 1.328, 0.342, 0.315

25
CS(=O)(=O)/C=C\[C@H]1C[C@@H]1S(C)(=O)=O C7H12O4S2
C 2.6889 -1.5854 1.1811
S 1.2597 -0.9702 2.0146
O 1.1298 0.4192 1.6731
O 1.3373 -1.3686 3.3872
C -0.0791 -1.8652 1.3083
C -0.6877 -1.5474 0.1610
C -0.3367 -0.4688 -0.7712
C -0.8688 -0.5138 -2.1781
C -1.4545 0.4572 -1.2047
S -1.0334 2.1529 -1.4135
C -0.8917 2.7419 0.2399
O -2.1410 2.8075 -2.0430
O 0.2671 2.1905 -2.0202
H 2.6077 -1.3641 0.1202
H 3.5357 -1.0589 1.6166
H 2.7714 -2.6536 1.3597
H -0.4070 -2.6914 1.9225
H -1.5416 -2.1552 -0.1233
H 0.6156 0.0218 -0.6412
H -1.4933 -1.3483 -2.4596
H -0.2288 -0.1091 -2.9467
H -2.4538 0.2968 -0.8264
H -0.5914 3.7841 0.1574
H -1.8645 2.6688 0.7190
H -0.1400 2.1594 0.7672

**CS(=O)(=O)/C=C/[C@H]1C[C@H]1[N+](=O)[O-], C6H9NO4S**

Frequencies (harmonic, cm-1): 25, 43, 77, 90, 115, 199, 219, 251, 280, 305, 316, 358, 412, 486, 502, 526, 535, 664, 743, 776, 801, 831, 847, 861, 896, 950, 976, 983, 1008, 1041, 1086, 1124, 1133, 1168, 1179, 1222, 1255, 1313, 1353, 1355, 1382, 1406, 1414, 1461, 1462, 1480, 1610, 1685, 3060, 3160, 3165, 3176, 3177, 3188, 3194, 3244, 3262
Zero-point energy: 4.267 eV
Entropy at 298.15 K (vibrations below 60 cm^-1 counted as 60): 461.5 J/(mol K)
Rotational constants (GHz): 1.696, 0.395, 0.366

21
CS(=O)(=O)/C=C/[C@H]1C[C@H]1[N+](=O)[O-] C6H9NO4S
C -3.2834 0.6273 0.6891
S -2.5446 -0.1156 -0.7318
O -3.3895 -1.1939 -1.1521
O -2.1883 0.9314 -1.6421
C -1.0695 -0.8275 -0.1008
C 0.1136 -0.3023 -0.4177
C 1.3853 -0.9141 -0.0019
C 2.6293 -0.6911 -0.8206
C 2.5380 -0.0791 0.5309
N 2.3613 1.3713 0.6480
O 2.6030 1.8539 1.7436
O 1.9764 1.9945 -0.3297
H -4.2359 1.0308 0.3522
H -3.4458 -0.1349 1.4462
H -2.6368 1.4207 1.0516
H -1.2018 -1.7262 0.4875
H 0.1429 0.5920 -1.0273
H 1.2954 -1.8666 0.5013
H 2.5309 -0.0060 -1.6490
H 3.3215 -1.5082 -0.9458
H 3.0982 -0.4563 1.3685

**CS(=O)(=O)/C=C/[C@H]1C[C@@H]1[N+](=O)[O-], C6H9NO4S**

Frequencies (harmonic, cm-1): 32, 54, 66, 90, 125, 183, 208, 243, 258, 308, 336, 348, 422, 457, 499, 517, 540, 689, 731, 762, 796, 831, 866, 902, 910, 974, 977, 996, 1001, 1013, 1086, 1114, 1139, 1166, 1179, 1217, 1251, 1307, 1325, 1354, 1380, 1401, 1422, 1461, 1462, 1477, 1612, 1691, 3061, 3157, 3160, 3165, 3178, 3193, 3194, 3242, 3264
Zero-point energy: 4.264 eV
Entropy at 298.15 K (vibrations below 60 cm^-1 counted as 60): 464.9 J/(mol K)
Rotational constants (GHz): 2.171, 0.302, 0.293

21
CS(=O)(=O)/C=C/[C@H]1C[C@@H]1[N+](=O)[O-] C6H9NO4S
C -0.3186 3.5005 0.8782
S 1.0452 2.3889 1.0186
O 2.2183 3.0791 0.5724
O 1.0006 1.7943 2.3225
C 0.6847 1.1450 -0.1643
C 0.4327 -0.0995 0.2389
C 0.2118 -1.2247 -0.6776
C 0.6477 -2.6077 -0.2787
C -0.8034 -2.2682 -0.2705
N -1.6356 -2.8151 -1.3445
O -2.8009 -3.0487 -1.0671
O -1.1159 -2.9936 -2.4359
H -0.1016 4.3227 1.5566
H -0.3769 3.8642 -0.1439
H -1.2296 2.9885 1.1736
H 0.7539 1.4464 -1.2011
H 0.4132 -0.2973 1.3060
H 0.2376 -1.0180 -1.7378
H 1.1146 -2.7363 0.6857
H 0.9837 -3.2519 -1.0754
H -1.3614 -2.1686 0.6444

**CS(=O)(=O)/C=C\[C@H]1C[C@H]1[N+](=O)[O-], C6H9NO4S**

Frequencies (harmonic, cm-1): 18, 27, 60, 125, 150, 191, 211, 252, 265, 326, 340, 365, 437, 484, 497, 557, 621, 664, 720, 722, 796, 812, 835, 857, 894, 947, 975, 980, 1011, 1031, 1084, 1118, 1134, 1168, 1178, 1220, 1281, 1339, 1354, 1366, 1374, 1411, 1435, 1460, 1462, 1480, 1606, 1678, 3060, 3160, 3165, 3171, 3176, 3193, 3232, 3244, 3262
Zero-point energy: 4.276 eV
Entropy at 298.15 K (vibrations below 60 cm^-1 counted as 60): 457.3 J/(mol K)
Rotational constants (GHz): 1.835, 0.398, 0.383

21
CS(=O)(=O)/C=C\[C@H]1C[C@H]1[N+](=O)[O-] C6H9NO4S
C 1.1943 0.7414 2.9006
S 1.7328 1.1706 1.2748
O 0.8509 2.1880 0.7779
O 3.1434 1.4097 1.3275
C 1.5044 -0.3269 0.3851
C 0.5699 -0.5948 -0.5337
C -0.4961 0.2928 -1.0207
C -0.9901 0.1302 -2.4354
C -1.8866 -0.2522 -1.3141
N -2.1642 -1.6719 -1.0793
O -1.4296 -2.5080 -1.5877
O -3.1229 -1.9216 -0.3658
H 1.3769 1.6209 3.5145
H 1.7820 -0.0982 3.2609
H 0.1349 0.5037 2.8743
H 2.2563 -1.0643 0.6325
H 0.6083 -1.5782 -0.9866
H -0.5106 1.2877 -0.6085
H -0.5743 -0.6916 -2.9981
H -1.2450 1.0184 -2.9909
H -2.7348 0.3443 -1.0275